A distorted molecule, calculated positions (Å) and forces (kJ/mol/Å, ±0.9). Atoms in the order of the SMILES, hydrogens last

**COc1ccc(/C=C/C=C\C=C/CN)cc1**

Energy above the relaxed shape: 39.5 kJ/mol

33
positions, forces
C 0.461 3.782 5.636 76.7 -42.2 78.4
O -0.161 2.627 5.123 3.2 -32.7 14.8
C 0.115 2.311 3.829 -74.8 -7.3 93.7
C 0.862 3.065 2.993 154.4 130.7 -217.9
C 1.024 2.693 1.626 -42.3 -56.8 120.4
C 0.413 1.535 1.134 64.2 130.3 20.2
C 0.618 1.213 -0.254 62.9 -112.6 -148.1
C 0.164 0.068 -0.874 46.6 117.0 6.4
C 0.469 -0.193 -2.258 -54.7 -92.2 -124.1
C 0.018 -1.271 -3.017 127.5 187.8 -45.6
C -0.815 -2.310 -2.540 -23.1 -63.6 44.9
C -1.237 -3.378 -3.233 -65.2 -61.8 24.6
C -0.943 -3.710 -4.653 25.8 4.6 -47.7
N -0.165 -4.946 -4.838 108.2 24.0 48.2
C -0.352 0.797 2.036 -49.2 -119.1 -117.2
C -0.497 1.166 3.336 -115.9 -95.9 97.6
H 0.170 3.878 6.696 16.0 -23.7 -53.9
H 0.117 4.645 5.117 -19.7 79.5 -46.8
H 1.570 3.714 5.552 -66.8 4.6 11.6
H 1.365 3.990 3.270 -24.0 -30.7 27.4
H 1.663 3.260 0.974 4.0 28.6 -3.4
H 1.334 1.870 -0.845 -109.9 -70.2 78.5
H -0.457 -0.639 -0.335 7.9 9.8 -2.6
H 1.044 0.565 -2.806 -9.0 -29.5 40.5
H 0.327 -1.305 -4.091 -24.8 11.9 109.0
H -1.107 -2.271 -1.504 -9.5 7.6 21.6
H -1.875 -4.109 -2.710 33.5 34.9 -21.4
H -1.882 -3.815 -5.214 23.0 -4.0 11.7
H -0.383 -2.897 -5.136 -18.6 -24.9 10.7
H -0.680 -5.759 -4.532 -6.9 0.9 12.6
H 0.714 -4.909 -4.269 -120.0 -2.6 -66.3
H -0.852 -0.103 1.631 19.7 54.6 59.6
H -1.167 0.585 3.998 61.2 43.3 -37.1